**Molecules in contact, calculated (gas phase, best geometry found, against the relaxed molecules far apart, machine-learned potential, ±0.1 kcal/mol)**

pair	interaction energy (kcal/mol)	closest contact
C/N=N/CO with C=C (ethylene)	-2.7	N···H 2.64 Å